**Computed reaction enthalpies from bond strengths (gas phase, 298.15 K, bond dissociation enthalpies in kJ/mol, ±2 kJ/mol)**

O=C(CC1CC1)c1cccc(C2CC2)c1 + F → O=C(CF)c1cccc(C2CC2)c1 + C1CC1
Broken: C-C in O=C(CC1CC1)c1cccc(C2CC2)c1 385.9, F-H in F 570.3
Formed: C-F in O=C(CF)c1cccc(C2CC2)c1 429.4, C-H in C1CC1 454.7
ΔH = 956.2 - 884.1 = 72.1 kJ/mol

N#CC(O)(CF)CBr + OO → OCBr + N#CC(O)(O)CF
Broken: C-C in N#CC(O)(CF)CBr 321.6, O-O in OO 209.5
Formed: C-O in OCBr 397.4, C-O in N#CC(O)(O)CF 369.6
ΔH = 531.1 - 767.0 = -235.9 kJ/mol